Computed geometry (isolated molecules, Å, at the energy minimum)

33
C15H15NOSi
H -2.3583 -0.0516 -2.6627
C 1.6044 -1.2307 1.5623
C 2.9699 -1.8560 1.5533
C 1.1283 0.9786 -1.3524
H -3.3693 1.6495 -1.4106
C -0.7091 -1.2442 0.8478
O -2.5420 2.1451 0.4187
C 0.5534 -1.8224 0.8602
N 3.0493 -1.6574 -2.6032
H -2.4287 3.1429 -1.3330
H 3.7148 -1.1790 1.9668
H -3.0547 1.3226 2.6798
C 0.0830 0.5221 2.2579
C -0.2660 -0.5102 -2.6580
H 0.7343 -2.7343 0.3043
H 0.1104 2.5802 -0.3667
Si -2.6061 0.8058 1.3778
H -3.5735 -0.1574 0.8022
H -0.0785 1.4419 2.8079
H -1.4996 -1.7180 0.2783
C 1.3472 -0.0563 2.2695
H -0.3657 -1.3858 -3.2827
H 2.1480 0.4125 2.8276
C -1.3796 0.2445 -2.3087
C -2.4663 2.1066 -0.9976
H 2.9791 -2.7700 2.1477
C 2.1274 -0.9785 -2.4265
C -0.9692 -0.0519 1.5347
C 0.0128 1.7259 -1.0224
C -1.2535 1.3533 -1.4783
C 0.9856 -0.1525 -2.1619
H 2.1037 1.2434 -0.9712
H 3.2683 -2.1187 0.5387

Structure: Cc1ccc([SiH2]OCc2ccc(C#N)cc2)cc1

19
C7H9ClOSi
C 0.3726 0.3789 1.5333
H 0.4875 -0.3562 2.3206
C 1.0600 1.5836 1.6244
H -1.2480 0.9011 -1.3987
C 0.0832 2.2926 -0.4614
C 0.4829 -2.4036 -1.4095
H 1.4433 3.4813 0.6977
H 1.1250 -1.5433 -1.2312
C -0.6030 1.0860 -0.5487
H 1.0593 -3.2930 -1.6358
Cl -0.4269 -2.0054 -2.9175
H -0.0327 3.0379 -1.2354
Si -1.3532 -1.5160 0.3178
H -2.5683 -1.3550 -0.4985
H 1.7021 1.7773 2.4721
C 0.9140 2.5415 0.6260
O -0.3566 -2.6622 -0.3508
H -1.6704 -2.0548 1.6483
C -0.4709 0.1094 0.4471

Structure: ClCO[SiH2]c1ccccc1